**Bonds broken and formed, computed (gas phase, 298.15 K, bond dissociation enthalpies in kcal/mol, ±0.5 kcal/mol)**

Nc1c[nH]c(C=NO)n1 + BrBr → Nc1c[nH]c(Br)n1 + ON=CBr: ΔH 7.6 kcal/mol
  broken: C-C in Nc1c[nH]c(C=NO)n1 121.1, Br-Br in BrBr 46.0
  formed: C-Br in Nc1c[nH]c(Br)n1 84.3, C-Br in ON=CBr 75.2

Nc1c[nH]cc1C=NO + OO → O + ON=Cc1c[nH]cc1NO: ΔH -28.7 kcal/mol
  broken: H-N in Nc1c[nH]cc1C=NO 87.0, O-O in OO 50.1
  formed: H-O in O 118.6, N-O in ON=Cc1c[nH]cc1NO 47.2